# Computed conformers (isolated molecules, atoms numbered as in the SMILES, hydrogens last, from a machine-learned potential, ±0.4 kJ/mol)

## C=CNC(=O)[C@H]1CCCC[C@@H](C(=O)N[C@@H]2CCCOC2)N1

conformer: shape | energy above the lowest (kJ/mol)
- 1: C1-C2-N3-C4 -175°; C2-N3-C4-O5 -1°; N3-C4-C6-C7 -82°; C10-C11-C12-O13 -46°; C11-C12-N14-C15 170°; N14 on C15 axial; hydrogen bond N14-H···N21 2.08 Å | 0.0
- 2: C1-C2-N3-C4 -179°; C2-N3-C4-O5 0°; N3-C4-C6-C7 -97°; C10-C11-C12-O13 140°; C11-C12-N14-C15 177°; N14 on C15 axial; hydrogen bond N21-H···O13 2.02 Å | 2.7
- 3: C1-C2-N3-C4 -179°; C2-N3-C4-O5 0°; N3-C4-C6-C7 59°; C10-C11-C12-O13 -74°; C11-C12-N14-C15 -180°; N14 on C15 axial; hydrogen bond N21-H···O5 2.06 Å | 3.3
- 4: C1-C2-N3-C4 -179°; C2-N3-C4-O5 0°; N3-C4-C6-C7 -87°; C10-C11-C12-O13 -79°; C11-C12-N14-C15 179°; N14 on C15 equatorial | 18.2
- 5: C1-C2-N3-C4 -179°; C2-N3-C4-O5 -1°; N3-C4-C6-C7 -90°; C10-C11-C12-O13 -79°; C11-C12-N14-C15 -174°; N14 on C15 equatorial | 21.3

## C=CNC(=O)N1C[C@H](C(=O)OC)[C@H](C(F)F)[C@H]1C

- 1: C1-C2-N3-C4 -178°; C2-N3-C4-O5 0°; N3-C4-N6-C7 169°; C7-C8-C9-O10 -89°; C8-C9-O11-C12 -174° | 0.0
- 2: C1-C2-N3-C4 -180°; C2-N3-C4-O5 2°; N3-C4-N6-C7 -10°; C7-C8-C9-O10 -149°; C8-C9-O11-C12 178° | 3.7
- 3: C1-C2-N3-C4 -179°; C2-N3-C4-O5 2°; N3-C4-N6-C7 -10°; C7-C8-C9-O10 8°; C8-C9-O11-C12 -178° | 4.4
- 4: C1-C2-N3-C4 177°; C2-N3-C4-O5 1°; N3-C4-N6-C7 179°; C7-C8-C9-O10 -21°; C8-C9-O11-C12 175° | 8.0
- 5: C1-C2-N3-C4 178°; C2-N3-C4-O5 2°; N3-C4-N6-C7 -6°; C7-C8-C9-O10 153°; C8-C9-O11-C12 -174° | 8.7

## C=CNC(=O)N1C[C@H](C(=O)OC)[C@H](C(F)F)[C@@H]1C

- 1: C1-C2-N3-C4 -177°; C2-N3-C4-O5 -3°; N3-C4-N6-C7 17°; C7-C8-C9-O10 -121°; C8-C9-O11-C12 178° | 0.0
- 2: C1-C2-N3-C4 -174°; C2-N3-C4-O5 -1°; N3-C4-N6-C7 31°; C7-C8-C9-O10 -5°; C8-C9-O11-C12 176° | 5.6
- 3: C1-C2-N3-C4 -176°; C2-N3-C4-O5 -1°; N3-C4-N6-C7 6°; C7-C8-C9-O10 -22°; C8-C9-O11-C12 174° | 7.3
- 4: C1-C2-N3-C4 -173°; C2-N3-C4-O5 -1°; N3-C4-N6-C7 29°; C7-C8-C9-O10 -153°; C8-C9-O11-C12 177° | 8.0
- 5: C1-C2-N3-C4 2°; C2-N3-C4-O5 -3°; N3-C4-N6-C7 11°; C7-C8-C9-O10 9°; C8-C9-O11-C12 -178° | 10.5